## Heats of reaction, computed (gas phase, 298.15 K, ±4 kJ/mol)

reaction	type	heat of reaction (kJ/mol)	ΔG (kJ/mol)	log10 K
COc1ccc2nc(C(F)(F)F)[nH]c2c1 + ClCl (chlorine) ⇌ COc1cc2[nH]c(C(F)(F)F)nc2cc1Cl + Cl (hydrogen chloride)	chlorination of the aromatic ring	-111	-109	19.0
COc1ccc2nc(C(F)(F)F)[nH]c2c1 + C (methane) ⇌ COc1ccc2nc(C)[nH]c2c1 + FC(F)F (fluoroform)	exchange of groups with methane	-3	-12	2.2
COc1ccc2nc(C(F)(F)F)[nH]c2c1 + O[N+](=O)[O-] (nitric acid) ⇌ COc1cc([N+](=O)[O-])c2nc(C(F)(F)F)[nH]c2c1 + O (water)	nitration of the aromatic ring with nitric acid	-101	-95	16.7
COc1ccc2nc(C(F)(F)F)[nH]c2c1 + ClCl (chlorine) ⇌ COc1cc(Cl)c2nc(C(F)(F)F)[nH]c2c1 + Cl (hydrogen chloride)	chlorination of the aromatic ring	-115	-113	19.8
COc1ccc2nc(C(F)(F)F)[nH]c2c1 + O[N+](=O)[O-] (nitric acid) ⇌ COc1ccc2nc(C(F)(F)F)[nH]c2c1[N+](=O)[O-] + O (water)	nitration of the aromatic ring with nitric acid	-108	-101	17.7
COc1ccc2nc(C(F)(F)F)[nH]c2c1 + ClCl (chlorine) ⇌ FC(F)(F)c1nc2ccc(OCCl)cc2[nH]1 + Cl (hydrogen chloride)	chlorination of a saturated carbon	-126	-123	21.5
COc1ccc2nc(C(N)=O)[nH]c2c1 + ClCl (chlorine) ⇌ COc1cc2[nH]c(C(N)=O)nc2cc1Cl + Cl (hydrogen chloride)	chlorination of the aromatic ring	-112	-110	19.2
COc1ccc2nc(C(N)=O)[nH]c2c1 + ClCl (chlorine) ⇌ COc1cc(Cl)c2nc(C(N)=O)[nH]c2c1 + Cl (hydrogen chloride)	chlorination of the aromatic ring	-118	-116	20.3
COc1ccc2nc(C(N)=O)[nH]c2c1 + O (water) ⇌ COc1ccc2nc(C(=O)O)[nH]c2c1 + N (ammonia)	hydrolysis of the C(=O)-N bond	20	22	-3.8
COc1ccc2nc(C(N)=O)[nH]c2c1 + C (methane) ⇌ COc1ccc2nc(C)[nH]c2c1 + NC=O (formamide)	exchange of groups with methane	50	37	-6.5
COc1ccc2nc(C(N)=O)[nH]c2c1 + O[N+](=O)[O-] (nitric acid) ⇌ COc1ccc2nc(C(N)=O)[nH]c2c1[N+](=O)[O-] + O (water)	nitration of the aromatic ring with nitric acid	-105	-98	17.2
COc1ccc2nc(C(N)=O)[nH]c2c1 + O[N+](=O)[O-] (nitric acid) ⇌ COc1cc2[nH]c(C(N)=O)nc2cc1[N+](=O)[O-] + O (water)	nitration of the aromatic ring with nitric acid	-101	-96	16.8
COc1ccc2nc(C(N)=O)[nH]c2c1 + ClCl (chlorine) ⇌ NC(=O)c1nc2ccc(OCCl)cc2[nH]1 + Cl (hydrogen chloride)	chlorination of a saturated carbon	-126	-123	21.5
COc1ccc2nc(C)[nH]c2c1 + ClCl (chlorine) ⇌ COc1cc2[nH]c(C)nc2cc1Cl + Cl (hydrogen chloride)	chlorination of the aromatic ring	-113	-111	19.5
COc1ccc2nc(C)[nH]c2c1 + O[N+](=O)[O-] (nitric acid) ⇌ COc1ccc2nc(C)[nH]c2c1[N+](=O)[O-] + O (water)	nitration of the aromatic ring with nitric acid	-117	-110	19.3
COc1ccc2nc(C)[nH]c2c1 + ClCl (chlorine) ⇌ Cc1nc2ccc(OCCl)cc2[nH]1 + Cl (hydrogen chloride)	chlorination of a saturated carbon	-128	-125	22.0
COc1ccc2nc(C)[nH]c2c1 + ClCl (chlorine) ⇌ COc1ccc2nc(C)[nH]c2c1Cl + Cl (hydrogen chloride)	chlorination of the aromatic ring	-118	-116	20.4
COc1ccc2nc(C)[nH]c2c1 + O[N+](=O)[O-] (nitric acid) ⇌ COc1cc2[nH]c(C)nc2cc1[N+](=O)[O-] + O (water)	nitration of the aromatic ring with nitric acid	-105	-100	17.6
COc1ccc2nc(C)[nH]c2c1 + ClCl (chlorine) ⇌ COc1ccc2nc(CCl)[nH]c2c1 + Cl (hydrogen chloride)	chlorination of a saturated carbon	-110	-107	18.7